**Proton affinities, computed (isolated molecules, 298.15 K, machine-learned potential, ±0.6 kcal/mol)**

CC(=O)NC1CC(S(C)(=O)=O)CCC1C=O

ion formed: atom, proton affinity (kcal/mol)
CC(=[OH+])NC1CC(S(C)(=O)=O)CCC1C=O: O, 221.3
CC(=O)NC1CC(S(C)(=O)=[OH+])CCC1C=O: O, 197.1

CC(=O)NC1CCC(C(=O)O)C(S(C)(=O)=O)C1

CC(=[OH+])NC1CCC(C(=O)O)C(S(C)(=O)=O)C1: O, 216.2
CC(=O)NC1CCC(C(=O)O)C(S(C)(=O)=[OH+])C1: O, 210.5

CC(=O)NC1CCC(C2CC2)CC1N

CC(=O)NC1CCC(C2CC2)CC1[NH3+]: N, 234.9
CC(=[OH+])NC1CCC(C2CC2)CC1N: O, 224.3

CC(=O)NC1CCC(C=O)CC1CN

CC(=O)NC1CCC(C=O)CC1C[NH3+]: N, 239.7
CC(=[OH+])NC1CCC(C=O)CC1CN: O, 223.2

CC(=O)NC1CCC(CN)C(C2CC2)C1

CC(=[OH+])NC1CCC(CN)C(C2CC2)C1: O, 219.9

CC(=O)NC1CCC(CN)C(F)C1

CC(=O)NC1CCC(C[NH3+])C(F)C1: N, 231.5
CC(=[OH+])NC1CCC(CN)C(F)C1: O, 217.4

CC(=O)NC1CCC(CN)CC1N(C)C

CC(=O)NC1CCC(CN)CC1[NH+](C)C: N, 245.6

CC(=O)NC1CCC(CO)CC1N

CC(=O)NC1CCC(CO)CC1[NH3+]: N, 237.5